## Calculated acidities (isolated molecules, 298.15 K, ±0.02 eV)

### O=C(O)C(O)C(=O)CO

| ion formed | atom | deprotonation enthalpy (eV) |
| --- | --- | --- |
| O=C([O-])C(O)C(=O)CO | O | 13.913 |
| O=C(O)[C-](O)C(=O)CO | C | 14.066 |

### C=CCC=CC(=O)CC=O

| ion formed | atom | deprotonation enthalpy (eV) |
| --- | --- | --- |
| C=CCC=CC(=O)[CH-]C=O | C | 14.543 |

### CC(=O)Nc1ccnc(C(=O)O)n1

| ion formed | atom | deprotonation enthalpy (eV) |
| --- | --- | --- |
| CC(=O)[N-]c1ccnc(C(=O)O)n1 | N | 14.362 |
| CC(=O)Nc1ccnc(C(=O)[O-])n1 | O | 14.846 |
| [CH2-]C(=O)Nc1ccnc(C(=O)O)n1 | C | 15.147 |

### CC(=O)OCOc1cccc(CO)c1

| ion formed | atom | deprotonation enthalpy (eV) |
| --- | --- | --- |
| [CH2-]C(=O)OCOc1cccc(CO)c1 | C | 15.652 |
| CC(=O)OCOc1cccc(C[O-])c1 | O | 15.658 |